Computed vibrations (isolated molecules, harmonic):

**Nc1nc(=O)[nH]cc1B(O)O, C4H6BN3O3**

Frequencies (harmonic, cm-1): 14, 66, 187, 196, 210, 328, 334, 361, 392, 412, 457, 520, 548, 559, 591, 628, 654, 684, 684, 780, 781, 798, 937, 946, 978, 1037, 1108, 1130, 1208, 1298, 1338, 1382, 1408, 1454, 1497, 1559, 1647, 1696, 1779, 3177, 3591, 3632, 3735, 3857, 3915
Zero-point energy: 77.9 kcal/mol
Entropy at 298.15 K (vibrations below 60 cm^-1 counted as 60): 408.5 J/(mol K)
Rotational constants (GHz): 2.314, 0.763, 0.574

**Nc1nc(=O)[nH]cc1C(F)(F)F, C5H4F3N3O**

Frequencies (harmonic, cm-1): 36, 70, 170, 178, 195, 209, 303, 354, 401, 409, 424, 537, 546, 558, 605, 622, 627, 648, 758, 772, 788, 794, 936, 969, 1066, 1112, 1159, 1177, 1229, 1284, 1343, 1389, 1459, 1510, 1576, 1656, 1725, 1788, 3230, 3612, 3632, 3752
Zero-point energy: 65.2 kcal/mol
Entropy at 298.15 K (vibrations below 60 cm^-1 counted as 60): 417.4 J/(mol K)
Rotational constants (GHz): 1.944, 0.652, 0.533

**Nc1nc(=O)[nH]cc1C1CC1, C7H9N3O**

Frequencies (harmonic, cm-1): 72, 82, 166, 179, 205, 327, 353, 383, 413, 422, 510, 549, 574, 604, 627, 706, 768, 780, 792, 810, 842, 916, 929, 940, 952, 1055, 1082, 1090, 1116, 1142, 1182, 1207, 1212, 1236, 1288, 1347, 1418, 1451, 1472, 1484, 1514, 1575, 1636, 1719, 1771, 3140, 3143, 3154, 3208, 3232, 3247, 3599, 3637, 3733
Zero-point energy: 101.5 kcal/mol
Entropy at 298.15 K (vibrations below 60 cm^-1 counted as 60): 401.9 J/(mol K)
Rotational constants (GHz): 2.422, 0.783, 0.617

**Nc1nc(=O)[nH]cc1[C@@H]1CO1, C6H7N3O2**

Frequencies (harmonic, cm-1): 70, 74, 169, 178, 204, 333, 388, 406, 432, 482, 532, 561, 595, 605, 632, 719, 776, 784, 797, 846, 911, 940, 944, 1020, 1100, 1125, 1162, 1167, 1198, 1227, 1280, 1301, 1351, 1439, 1454, 1493, 1528, 1579, 1651, 1723, 1777, 3119, 3130, 3204, 3216, 3579, 3635, 3705
Zero-point energy: 86.5 kcal/mol
Entropy at 298.15 K (vibrations below 60 cm^-1 counted as 60): 398.5 J/(mol K)
Rotational constants (GHz): 2.563, 0.778, 0.616

**Nc1nc(=O)[nH]cc1C=O, C5H5N3O2**

Frequencies (harmonic, cm-1): 79, 178, 194, 248, 309, 372, 402, 406, 441, 528, 572, 655, 662, 710, 741, 772, 791, 819, 934, 957, 1023, 1108, 1203, 1271, 1308, 1342, 1432, 1463, 1486, 1574, 1634, 1702, 1727, 1788, 2939, 3194, 3541, 3623, 3709
Zero-point energy: 68.4 kcal/mol
Entropy at 298.15 K (vibrations below 60 cm^-1 counted as 60): 372.2 J/(mol K)
Rotational constants (GHz): 3.152, 1.005, 0.762

**Nc1nc(=O)[nH]cc1F, C4H4FN3O**

Frequencies (harmonic, cm-1): 94, 130, 210, 292, 323, 385, 387, 482, 537, 564, 598, 607, 744, 753, 782, 799, 904, 929, 1101, 1181, 1222, 1296, 1346, 1446, 1529, 1590, 1641, 1736, 1776, 3236, 3619, 3641, 3760
Zero-point energy: 56.7 kcal/mol
Entropy at 298.15 K (vibrations below 60 cm^-1 counted as 60): 362.5 J/(mol K)
Rotational constants (GHz): 3.228, 1.426, 0.989